A relaxed molecule, calculated positions (Å). Atoms in the order of the SMILES, hydrogens last

atom x y z
N1 -0.204 -0.469 2.053
C2 -0.326 -0.821 0.643
C3 0.407 0.218 -0.196
C4 -0.290 1.567 -0.180
O5 -1.270 1.788 0.487
C6 0.608 -0.231 -1.625
F7 1.275 0.688 -2.337
F8 1.306 -1.367 -1.693
F9 -0.559 -0.440 -2.247
H10 -0.459 -1.258 2.629
H11 -0.846 0.281 2.270
H12 -1.359 -0.893 0.292
H13 0.149 -1.788 0.488
H14 1.408 0.372 0.218
H15 0.159 2.353 -0.804

Bonds of each atom but hydrogen, with their lengths:
N1: C2 1.458, H10 1.010, H11 1.011
C2: N1 1.458, C3 1.523, H12 1.093, H13 1.088
C3: C2 1.523, C4 1.519, C6 1.511, H14 1.094
C4: C3 1.519, O5 1.206, H15 1.099
O5: C4 1.206
C6: C3 1.511, F7 1.340, F8 1.335, F9 1.339
F7: C6 1.340
F8: C6 1.335
F9: C6 1.339

Double bond: C4=O5

SMILES: NC[C@H](C=O)C(F)(F)F